Conformers of OC[C@@H]1CN[C@@H]2NCNC[C@@H](CO[C@H]3C[C@H]4CCCN[C@H]4C3)[C@H]12, calculated (gas phase, atoms numbered as in the SMILES, hydrogens last, ±0.1 kcal/mol)

{"conformer": "1", "shape": "H24-O1-C2-C3 -83°; O1-C2-C3-C4 -69°; C10-C11-C12-O13 -162°; C11-C12-O13-C14 171°; C12-O13-C14-C15 77°; C15 on C16 axial; C22 on C21 equatorial; hydrogen bond O1-H···N20 2.08 Å; hydrogen bond N20-H···O13 2.10 Å", "energy_above_the_lowest_kcal_per_mol": 0.00}
{"conformer": "2", "shape": "H24-O1-C2-C3 13°; O1-C2-C3-C4 56°; C10-C11-C12-O13 -62°; C11-C12-O13-C14 -173°; C12-O13-C14-C15 171°; C15 on C16 axial; C22 on C21 equatorial; hydrogen bond O1-H···N7 1.84 Å; hydrogen bond N20-H···O13 2.22 Å", "energy_above_the_lowest_kcal_per_mol": 0.46}
{"conformer": "3", "shape": "H24-O1-C2-C3 15°; O1-C2-C3-C4 55°; C10-C11-C12-O13 -66°; C11-C12-O13-C14 -175°; C12-O13-C14-C15 168°; C15 on C16 axial; C22 on C21 equatorial; hydrogen bond O1-H···N7 1.84 Å; hydrogen bond N20-H···O13 2.23 Å", "energy_above_the_lowest_kcal_per_mol": 0.46}
{"conformer": "4", "shape": "H24-O1-C2-C3 -177°; O1-C2-C3-C4 56°; C10-C11-C12-O13 -52°; C11-C12-O13-C14 168°; C12-O13-C14-C15 170°; C15 on C16 axial; C22 on C21 equatorial; hydrogen bond N7-H···O1 2.05 Å", "energy_above_the_lowest_kcal_per_mol": 2.43}
{"conformer": "5", "shape": "H24-O1-C2-C3 -78°; O1-C2-C3-C4 -164°; C10-C11-C12-O13 -100°; C11-C12-O13-C14 172°; C12-O13-C14-C15 64°; C15 on C16 axial; C22 on C21 equatorial; hydrogen bond O1-H···O13 1.82 Å", "energy_above_the_lowest_kcal_per_mol": 5.52}